Conformers (computed, gas phase, atoms numbered as in the SMILES, hydrogens last, from a machine-learned potential, ±0.004 eV):

COc1ccccc1OC(=O)n1ncnn1:

conformer,shape,energy above the lowest (eV)
1,C1-O2-C3-C4 -3°; C7-C8-O9-C10 114°; C8-O9-C10-O11 -9°; O9-C10-N12-N13 177°,0.000
2,C1-O2-C3-C4 -5°; C7-C8-O9-C10 113°; C8-O9-C10-O11 -8°; O9-C10-N12-N13 -3°,0.008

COc1ccccc1Oc1cccc2[nH]cc([Si](C)(C)C)c12:

conformer,shape,energy above the lowest (eV)
1,C1-O2-C3-C4 -1°; C7-C8-O9-C10 111°; C8-O9-C10-C11 -19°; C16-C17-Si18-C19 -120°,0.000
2,C1-O2-C3-C4 -133°; C7-C8-O9-C10 68°; C8-O9-C10-C11 12°; C16-C17-Si18-C19 119°,0.069

COc1ccccc1P(C)C:

conformer,shape,energy above the lowest (eV)
1,C1-O2-C3-C4 3°; C7-C8-P9-C10 13°,0.000
2,C1-O2-C3-C4 0°; C7-C8-P9-C10 -128°,0.027
3,C1-O2-C3-C4 74°; C7-C8-P9-C10 110°,0.077
4,C1-O2-C3-C4 0°; C7-C8-P9-C10 51°,0.108

COc1ccccc1S(=O)(=O)Nc1ccccn1:

conformer,shape,energy above the lowest (eV)
1,C1-O2-C3-C4 5°; C7-C8-S9-O10 123°; C8-S9-N12-C13 54°; S9-N12-C13-C14 49°,0.000
2,C1-O2-C3-C4 4°; C7-C8-S9-O10 -9°; C8-S9-N12-C13 52°; S9-N12-C13-C14 49°,0.000
3,C1-O2-C3-C4 -7°; C7-C8-S9-O10 12°; C8-S9-N12-C13 -51°; S9-N12-C13-C14 -46°,0.001
4,C1-O2-C3-C4 -76°; C7-C8-S9-O10 128°; C8-S9-N12-C13 60°; S9-N12-C13-C14 51°,0.076

COc1ccccc1SC[C@@H]1CC[C@@H](C(=O)Nc2cnccn2)C1:

conformer,shape,energy above the lowest (eV)
1,C1-O2-C3-C4 -11°; C7-C8-S9-C10 133°; C8-S9-C10-C11 -39°; S9-C10-C11-C12 -63°; C13-C14-C15-O16 95°,0.000
2,C1-O2-C3-C4 -5°; C7-C8-S9-C10 -124°; C8-S9-C10-C11 74°; S9-C10-C11-C12 -69°; C13-C14-C15-O16 38°,0.071
3,C1-O2-C3-C4 2°; C7-C8-S9-C10 126°; C8-S9-C10-C11 -84°; S9-C10-C11-C12 61°; C13-C14-C15-O16 95°,0.077
4,C1-O2-C3-C4 1°; C7-C8-S9-C10 123°; C8-S9-C10-C11 -88°; S9-C10-C11-C12 58°; C13-C14-C15-O16 40°,0.082
5,C1-O2-C3-C4 3°; C7-C8-S9-C10 119°; C8-S9-C10-C11 -175°; S9-C10-C11-C12 -179°; C13-C14-C15-O16 95°,0.118

COc1ccccc1[Si](C)(C)C:

conformer,shape,energy above the lowest (eV)
1,C1-O2-C3-C4 0°; C7-C8-Si9-C10 120°,0.000
2,C1-O2-C3-C4 -1°; C7-C8-Si9-C10 174°,0.105